Relaxed molecules: calculated positions (Å); atoms in no particular order

Positions:
O1 2.802 1.239 -3.453
H2 -0.678 0.628 2.023
O3 3.094 0.892 -1.272
H4 3.554 1.820 -3.280
H5 -2.129 1.209 3.603
H6 -3.189 -0.145 4.038
C7 -2.555 -0.223 2.016
H8 0.416 0.388 -2.618
H9 1.976 -1.622 -0.917
O10 -3.331 -0.991 1.476
H11 1.443 -0.843 -3.310
C12 1.287 -0.239 -2.415
H13 2.042 0.607 0.192
C14 0.456 -0.444 -0.007
O15 1.234 0.434 0.697
N16 -1.291 -0.012 1.549
C17 -0.789 -0.668 0.425
H18 -1.462 -1.362 -0.048
H19 -3.809 1.154 3.031
H20 0.344 -1.916 -1.496
C21 -2.927 0.558 3.251
C22 1.040 -1.133 -1.198
C23 2.474 0.670 -2.287

Bonds of each atom but hydrogen, with their lengths:
O1: H4 0.966, C23 1.338
O3: C23 1.210
C7: O10 1.218, N16 1.364, C21 1.508
O10: C7 1.218
C12: H8 1.092, H11 1.091, C22 1.530, C23 1.501
C14: O15 1.368, C17 1.337, C22 1.495
O15: H13 0.968, C14 1.368
N16: H2 1.005, C7 1.364, C17 1.395
C17: C14 1.337, N16 1.395, H18 1.076
C21: H5 1.088, H6 1.087, C7 1.508, H19 1.087
C22: H9 1.093, C12 1.530, C14 1.495, H20 1.089
C23: O1 1.338, O3 1.210, C12 1.501

Double bonds: O3=C23, C7=O10, C14=C17

C17=C14 Z: N16 and O15 on the same side

SMILES: CC(=O)N/C=C(\O)CCC(=O)O

Atoms in the order of the SMILES: C21, C7, O10, N16, C17, C14, O15, C22, C12, C23, O3, O1

---

Positions:
H1 -0.170 3.053 0.513
Si2 1.261 0.711 -0.837
H3 0.397 -0.074 1.326
H4 -1.016 -4.158 0.469
H5 2.442 -0.182 -0.918
H6 -0.851 -1.477 -1.102
C7 -1.436 -2.091 0.839
H8 -2.326 -3.506 -0.499
C9 -1.878 -3.490 0.495
H10 -0.889 0.584 0.355
H11 0.683 0.812 -2.199
C12 -0.420 -1.462 -0.096
H13 0.442 -2.135 -0.142
H14 0.141 3.531 -1.150
C15 1.770 2.408 -0.241
C16 -0.004 -0.055 0.309
H17 2.552 2.793 -0.900
C18 0.604 3.399 -0.172
H19 2.231 2.303 0.744
H20 0.933 4.379 0.173
H21 -2.595 -3.843 1.229
O22 -1.868 -1.503 1.805

Bonds of each atom but hydrogen, with their lengths:
Si2: H5 1.483, H11 1.483, C15 1.869, C16 1.871
C7: C9 1.507, C12 1.517, O22 1.211
C9: H4 1.091, C7 1.507, H8 1.090, H21 1.085
C12: H6 1.095, C7 1.517, H13 1.095, C16 1.522
C15: Si2 1.869, H17 1.093, C18 1.532, H19 1.093
C16: Si2 1.871, H3 1.093, H10 1.093, C12 1.522
C18: H1 1.090, H14 1.090, C15 1.532, H20 1.090
O22: C7 1.211

Double bond: C7=O22

SMILES: CC[SiH2]CCC(C)=O

Atoms in the order of the SMILES: C18, C15, Si2, C16, C12, C7, C9, O22

---

Positions:
C1 -0.019 1.908 -0.477
H2 0.343 2.932 -0.374
C3 0.463 -0.466 -0.020
O4 -2.502 -2.826 -1.791
O5 -2.193 -0.624 -1.529
H6 -0.121 1.680 -1.538
O7 0.967 -1.213 -0.832
H8 3.068 0.420 -0.015
H9 1.464 2.283 1.814
H10 -2.181 -2.530 0.833
C11 0.977 0.953 0.193
H12 -2.906 -2.491 -2.601
H13 -0.334 -1.206 1.801
C14 -1.403 -2.128 0.180
H15 -1.009 1.849 -0.026
H16 0.104 1.227 2.179
H17 2.703 2.123 -0.328
C18 2.345 1.102 -0.461
H19 -1.418 -0.117 0.960
H20 1.753 0.585 2.194
C21 1.074 1.273 1.686
H22 2.294 0.883 -1.524
H23 -0.698 -2.932 -0.018
C24 -0.717 -0.937 0.814
C25 -2.055 -1.749 -1.120

Bonds of each atom but hydrogen, with their lengths:
C1: H2 1.091, H6 1.090, C11 1.534, H15 1.089
C3: O7 1.213, C11 1.524, C24 1.520
O4: H12 0.965, C25 1.345
O5: C25 1.205
O7: C3 1.213
C11: C1 1.534, C3 1.524, C18 1.524, C21 1.530
C14: H10 1.092, H23 1.087, C24 1.514, C25 1.503
C18: H8 1.089, C11 1.524, H17 1.090, H22 1.087
C21: H9 1.090, C11 1.530, H16 1.089, H20 1.092
C24: C3 1.520, H13 1.092, C14 1.514, H19 1.089
C25: O4 1.345, O5 1.205, C14 1.503

Double bonds: C3=O7, O5=C25

SMILES: CC(C)(C)C(=O)CCC(=O)O

Atoms in the order of the SMILES: C21, C11, C18, C1, C3, O7, C24, C14, C25, O5, O4

---

Positions:
B1 0.963 1.619 0.104
H2 -0.122 0.425 2.523
H3 -1.517 -1.617 1.086
H4 1.404 -0.974 1.326
Si5 0.313 0.018 1.170
H6 1.813 3.351 0.204
O7 1.514 2.653 0.796
C8 -1.133 -0.897 0.358
O9 0.889 1.716 -1.250
H10 -1.951 -0.205 0.144
H11 0.502 0.937 -1.659
C12 -0.778 -1.668 -0.889
H13 -0.025 -2.430 -0.695
H14 -1.645 -2.125 -1.362
F15 -0.226 -0.804 -1.856

Bonds of each atom but hydrogen, with their lengths:
B1: Si5 2.030, O7 1.361, O9 1.359
Si5: B1 2.030, H2 1.478, H4 1.483, C8 1.894
O7: B1 1.361, H6 0.963
C8: H3 1.094, Si5 1.894, H10 1.093, C12 1.508
O9: B1 1.359, H11 0.961
C12: C8 1.508, H13 1.089, H14 1.088, F15 1.409
F15: C12 1.409

SMILES: OB(O)[SiH2]CCF

Atoms in the order of the SMILES: O9, B1, O7, Si5, C8, C12, F15

---

Positions:
H1 0.653 0.491 1.778
C2 -0.793 -0.681 -0.304
O3 -2.139 0.643 1.662
H4 0.706 -2.853 -0.940
H5 1.644 0.765 -0.543
H6 0.050 -1.081 2.298
H7 -2.629 1.266 2.203
C8 -1.141 0.767 -0.298
H9 -0.894 -1.036 -1.330
H10 1.786 -2.818 0.455
H11 1.782 -0.846 2.019
H12 0.051 -3.047 0.691
H13 2.683 -0.639 -0.322
C14 0.628 -1.010 0.206
C15 0.784 -0.585 1.664
F16 -2.049 3.199 -1.555
H17 -1.523 -1.199 0.316
F18 -0.129 3.390 -0.603
C19 -0.801 2.760 -1.557
O20 -0.715 1.407 -1.444
H21 1.579 -0.564 -1.700
F22 -0.255 3.069 -2.723
N23 -1.768 1.445 0.573
C24 0.800 -2.523 0.096
C25 1.692 -0.319 -0.643

Bonds of each atom but hydrogen, with their lengths:
C2: C8 1.489, H9 1.090, C14 1.545, H17 1.089
O3: H7 0.960, N23 1.402
C8: C2 1.489, O20 1.380, N23 1.269
C14: C2 1.545, C15 1.527, C24 1.527, C25 1.527
C15: H1 1.090, H6 1.089, H11 1.091, C14 1.527
F16: C19 1.323
F18: C19 1.326
C19: F16 1.323, F18 1.326, O20 1.360, F22 1.324
O20: C8 1.380, C19 1.360
F22: C19 1.324
N23: O3 1.402, C8 1.269
C24: H4 1.091, H10 1.090, H12 1.091, C14 1.527
C25: H5 1.090, H13 1.090, C14 1.527, H21 1.091

Double bond: C8=N23

C8=N23 E: O20 and O3 on opposite sides

SMILES: CC(C)(C)C/C(=N\O)OC(F)(F)F

Atoms in the order of the SMILES: C24, C14, C15, C25, C2, C8, N23, O3, O20, C19, F16, F22, F18

---

Positions:
C1 1.929 -0.003 -1.262
C2 -0.035 -0.392 0.298
C3 -1.820 0.651 2.526
H4 2.239 0.919 -0.770
C5 -0.362 0.615 2.614
H6 -0.001 1.932 -1.314
C7 0.029 -1.456 -1.966
H8 0.295 -1.330 -3.015
C9 0.529 -1.626 0.862
C10 -3.019 0.688 2.406
H11 -0.051 -0.326 3.075
H12 -0.077 1.062 -2.840
C13 0.419 -0.209 -1.175
H14 1.381 0.830 1.377
H15 -1.386 0.894 -1.668
H16 -1.046 -1.633 -1.909
H17 -0.023 1.416 3.269
C18 0.302 0.768 1.242
H19 0.541 -2.343 -1.590
N20 1.000 -2.577 1.324
H21 -4.077 0.720 2.324
H22 2.232 0.062 -2.308
H23 2.468 -0.836 -0.807
C24 -0.306 0.994 -1.775
H25 -1.122 -0.518 0.290
H26 -0.035 1.700 0.792

Bonds of each atom but hydrogen, with their lengths:
C1: H4 1.090, C13 1.526, H22 1.091, H23 1.092
C2: C9 1.469, C13 1.552, C18 1.533, H25 1.094
C3: C5 1.461, C10 1.206
C5: C3 1.461, H11 1.093, H17 1.089, C18 1.532
C7: H8 1.090, C13 1.527, H16 1.091, H19 1.091
C9: C2 1.469, N20 1.157
C10: C3 1.206, H21 1.062
C13: C1 1.526, C2 1.552, C7 1.527, C24 1.527
C18: C2 1.533, C5 1.532, H14 1.089, H26 1.088
N20: C9 1.157
C24: H6 1.089, H12 1.091, C13 1.527, H15 1.090

Triple bonds: C3#C10, C9#N20

C2 [C@H]: H25, C9, C13 anticlockwise seen from C18

SMILES: C#CCC[C@H](C#N)C(C)(C)C

Atoms in the order of the SMILES: C10, C3, C5, C18, C2, C9, N20, C13, C24, C7, C1

---

Positions:
C1 0.019 0.162 1.188
C2 -0.561 -0.818 0.174
O3 -1.766 -1.345 0.631
H4 -2.337 -1.132 -1.812
O5 0.285 -1.898 -0.055
H6 -0.718 0.938 1.380
H7 2.481 2.519 0.416
H8 0.212 -0.379 2.114
H9 0.735 2.678 0.080
H10 1.188 -1.543 -0.079
H11 -0.704 -1.606 -2.343
O12 2.202 0.016 0.264
C13 1.325 0.745 0.689
C14 -1.341 -0.769 -2.062
H15 1.287 2.597 1.743
O16 -0.780 -0.052 -0.969
H17 -1.612 -2.280 0.786
H18 -1.402 -0.062 -2.882
C19 1.484 2.233 0.735

Bonds of each atom but hydrogen, with their lengths:
C1: C2 1.525, H6 1.087, H8 1.090, C13 1.515
C2: C1 1.525, O3 1.392, O5 1.391, O16 1.393
O3: C2 1.392, H17 0.960
O5: C2 1.391, H10 0.971
O12: C13 1.217
C13: C1 1.515, O12 1.217, C19 1.497
C14: H4 1.089, H11 1.089, O16 1.422, H18 1.084
O16: C2 1.393, C14 1.422
C19: H7 1.085, H9 1.090, C13 1.497, H15 1.090

Double bond: O12=C13

SMILES: COC(O)(O)CC(C)=O

Atoms in the order of the SMILES: C14, O16, C2, O3, O5, C1, C13, C19, O12

---

Positions:
H1 -3.104 0.734 -1.320
H2 0.164 -1.798 0.596
C3 -2.382 0.800 -0.507
C4 -0.503 0.775 -2.171
C5 -1.063 0.139 -0.900
C6 -0.071 0.243 0.218
C7 1.468 -0.668 1.976
H8 0.221 1.253 0.503
H9 0.419 0.287 -2.483
H10 -1.246 -0.922 -1.091
H11 3.244 -0.599 0.654
C12 0.453 -0.790 0.876
H13 -1.222 0.707 -2.986
C14 2.806 -1.172 1.493
H15 1.579 0.383 2.253
H16 1.185 -1.246 2.855
O17 3.371 -2.140 1.938
H18 -0.286 1.831 -2.002
H19 -2.226 1.857 -0.283
H20 -2.810 0.329 0.377

Bonds of each atom but hydrogen, with their lengths:
C3: H1 1.089, C5 1.527, H19 1.092, H20 1.089
C4: C5 1.528, H9 1.089, H13 1.089, H18 1.091
C5: C3 1.527, C4 1.528, C6 1.498, H10 1.093
C6: C5 1.498, H8 1.089, C12 1.332
C7: C12 1.502, C14 1.509, H15 1.093, H16 1.089
C12: H2 1.085, C6 1.332, C7 1.502
C14: C7 1.509, H11 1.106, O17 1.206
O17: C14 1.206

Double bonds: C6=C12, C14=O17

C6=C12 E: C5 and C7 on opposite sides

SMILES: CC(C)/C=C/CC=O

Atoms in the order of the SMILES: C4, C5, C3, C6, C12, C7, C14, O17